Computed conformers (gas phase, atoms numbered as in the SMILES, hydrogens last, from a machine-learned potential, ±0.4 kJ/mol):

CC(=O)CC(=S)OCC(=O)O

| conformer | shape | energy above the lowest (kJ/mol) |
| --- | --- | --- |
| 1 | C1-C2-C4-C5 -169°; C2-C4-C5-S6 103°; C4-C5-O7-C8 173°; C5-O7-C8-C9 -81°; O7-C8-C9-O10 176°; hydrogen bond O11-H···O3 1.87 Å | 0.0 |
| 2 | C1-C2-C4-C5 -47°; C2-C4-C5-S6 114°; C4-C5-O7-C8 179°; C5-O7-C8-C9 -75°; O7-C8-C9-O10 -12° | 2.6 |
| 3 | C1-C2-C4-C5 -50°; C2-C4-C5-S6 -88°; C4-C5-O7-C8 -179°; C5-O7-C8-C9 75°; O7-C8-C9-O10 13° | 5.2 |
| 4 | C1-C2-C4-C5 -178°; C2-C4-C5-S6 -103°; C4-C5-O7-C8 -178°; C5-O7-C8-C9 -77°; O7-C8-C9-O10 -11° | 7.3 |

CC(=O)CC(=S)OCNC(C)=O

| conformer | shape | energy above the lowest (kJ/mol) |
| --- | --- | --- |
| 1 | C1-C2-C4-C5 -172°; C2-C4-C5-S6 -100°; C4-C5-O7-C8 -167°; C5-O7-C8-N9 71°; O7-C8-N9-C10 74° | 0.0 |
| 2 | C1-C2-C4-C5 -69°; C2-C4-C5-S6 -100°; C4-C5-O7-C8 -176°; C5-O7-C8-N9 70°; O7-C8-N9-C10 77° | 3.8 |
| 3 | C1-C2-C4-C5 -42°; C2-C4-C5-S6 -90°; C4-C5-O7-C8 -172°; C5-O7-C8-N9 174°; O7-C8-N9-C10 -79° | 11.0 |
| 4 | C1-C2-C4-C5 176°; C2-C4-C5-S6 -102°; C4-C5-O7-C8 -175°; C5-O7-C8-N9 172°; O7-C8-N9-C10 85° | 11.2 |

CC(=O)CC(=S)OCS

| conformer | shape | energy above the lowest (kJ/mol) |
| --- | --- | --- |
| 1 | C1-C2-C4-C5 -46°; C2-C4-C5-S6 -86°; C4-C5-O7-C8 -176°; C5-O7-C8-S9 82°; O7-C8-S9-H17 -83° | 0.0 |
| 2 | C1-C2-C4-C5 179°; C2-C4-C5-S6 -101°; C4-C5-O7-C8 -176°; C5-O7-C8-S9 -84°; O7-C8-S9-H17 81° | 0.2 |
| 3 | C1-C2-C4-C5 -47°; C2-C4-C5-S6 116°; C4-C5-O7-C8 179°; C5-O7-C8-S9 82°; O7-C8-S9-H17 -81° | 1.8 |
| 4 | C1-C2-C4-C5 179°; C2-C4-C5-S6 -101°; C4-C5-O7-C8 -177°; C5-O7-C8-S9 -80°; O7-C8-S9-H17 -84° | 4.5 |
| 5 | C1-C2-C4-C5 -179°; C2-C4-C5-S6 -103°; C4-C5-O7-C8 -174°; C5-O7-C8-S9 178°; O7-C8-S9-H17 -75° | 6.9 |

CC(=O)CC(=S)OCc1ccc(F)cc1

| conformer | shape | energy above the lowest (kJ/mol) |
| --- | --- | --- |
| 1 | C1-C2-C4-C5 46°; C2-C4-C5-S6 -110°; C4-C5-O7-C8 -172°; C5-O7-C8-C9 84°; O7-C8-C9-C10 -116° | 0.0 |
| 2 | C1-C2-C4-C5 92°; C2-C4-C5-S6 -93°; C4-C5-O7-C8 -168°; C5-O7-C8-C9 75°; O7-C8-C9-C10 43° | 0.5 |
| 3 | C1-C2-C4-C5 -175°; C2-C4-C5-S6 104°; C4-C5-O7-C8 171°; C5-O7-C8-C9 -167°; O7-C8-C9-C10 60° | 1.5 |
| 4 | C1-C2-C4-C5 -180°; C2-C4-C5-S6 -107°; C4-C5-O7-C8 -171°; C5-O7-C8-C9 164°; O7-C8-C9-C10 -58° | 1.6 |

CC(=O)CCC(=S)OCC#N

| conformer | shape | energy above the lowest (kJ/mol) |
| --- | --- | --- |
| 1 | C1-C2-C4-C5 -162°; C2-C4-C5-C6 67°; C4-C5-C6-S7 15°; C5-C6-O8-C9 -177°; C6-O8-C9-C10 77° | 0.0 |
| 2 | C1-C2-C4-C5 -166°; C2-C4-C5-C6 67°; C4-C5-C6-S7 18°; C5-C6-O8-C9 -179°; C6-O8-C9-C10 179° | 0.5 |
| 3 | C1-C2-C4-C5 -176°; C2-C4-C5-C6 59°; C4-C5-C6-S7 -156°; C5-C6-O8-C9 -178°; C6-O8-C9-C10 178° | 4.7 |
| 4 | C1-C2-C4-C5 179°; C2-C4-C5-C6 178°; C4-C5-C6-S7 100°; C5-C6-O8-C9 178°; C6-O8-C9-C10 -179° | 6.8 |
| 5 | C1-C2-C4-C5 -177°; C2-C4-C5-C6 -178°; C4-C5-C6-S7 -100°; C5-C6-O8-C9 -179°; C6-O8-C9-C10 -76° | 9.1 |

CC(=O)CCC(=S)OCC(C)(C)C

| conformer | shape | energy above the lowest (kJ/mol) |
| --- | --- | --- |
| 1 | C1-C2-C4-C5 156°; C2-C4-C5-C6 -69°; C4-C5-C6-S7 -9°; C5-C6-O8-C9 180°; C6-O8-C9-C10 177° | 0.0 |
| 2 | C1-C2-C4-C5 165°; C2-C4-C5-C6 -64°; C4-C5-C6-S7 -29°; C5-C6-O8-C9 -179°; C6-O8-C9-C10 109° | 2.2 |
| 3 | C1-C2-C4-C5 -176°; C2-C4-C5-C6 61°; C4-C5-C6-S7 -157°; C5-C6-O8-C9 -180°; C6-O8-C9-C10 179° | 6.3 |
| 4 | C1-C2-C4-C5 178°; C2-C4-C5-C6 178°; C4-C5-C6-S7 99°; C5-C6-O8-C9 178°; C6-O8-C9-C10 -179° | 6.4 |
| 5 | C1-C2-C4-C5 -134°; C2-C4-C5-C6 74°; C4-C5-C6-S7 102°; C5-C6-O8-C9 178°; C6-O8-C9-C10 175° | 7.1 |